Isomers, calculated (isolated molecules, 298.15 K):

C9H13F3O (±0.2 kcal/mol)

isomer,enthalpy above the lowest of these (kcal/mol)
CC(=O)[C@H]1CCC[C@H](C(F)(F)F)C1,0.0
CC(=O)[C@H]1CCC[C@@H](C(F)(F)F)C1,0.1

C14H16F3NO (±0.8 kcal/mol)

isomer,enthalpy above the lowest of these (kcal/mol)
FC(F)(F)c1ccc(C[C@]23CCCC[C@H]2OC3)cn1,0.0
C=Cc1cc(O[C@H]2CCN(C)C2)ccc1C(F)(F)F,6.4

C9H17OPS (±0.2 kcal/mol)

isomer,enthalpy above the lowest of these (kcal/mol)
C=C[C@H](COC)S/C=C/P(C)C,0.0
C=C[C@H](COC)S/C=C\P(C)C,1.0